Computed proton affinities (isolated molecules, 298.15 K, machine-learned potential, ±0.02 eV):

N#CC1CCC(CO)CC1:

ion formed: atom, proton affinity (eV)
[NH+]#CC1CCC(CO)CC1: N, 8.506

CN(C)CCCC(C)(C)C:

C[NH+](C)CCCC(C)(C)C: N, 10.079

CC(=O)NC(C)(C)CC(C)(C)C:

CC(=[OH+])NC(C)(C)CC(C)(C)C: O, 9.506

COC(=O)CC=CCC(=O)O:

COC(=[OH+])CC=CCC(=O)O: O, 9.316
C[OH+]C(=O)CC=CCC(=O)O: O, 8.682

C#CCC(C)CC(N)=O:

C#CCC(C)CC(N)=[OH+]: O, 9.250

FC(F)(F)C1CCCC2CCCCC2O1:

FC(F)(F)C1CCCC2CCCCC2[OH+]1: O, 8.488